Calculated conformers (isolated molecules, atoms numbered as in the SMILES, hydrogens last, from a machine-learned potential, ±0.1 kcal/mol)

OB(O)/C=C/C=C/C=C\S

conformer	shape	energy above the lowest (kcal/mol)
1	H11-O1-B2-O3 0°; O1-B2-O3-H12 180°; O1-B2-C4-C5 -1°; C4-C5-C6-C7 180°; C6-C7-C8-C9 178°	0.00
2	H11-O1-B2-O3 178°; O1-B2-O3-H12 177°; O1-B2-C4-C5 168°; C4-C5-C6-C7 180°; C6-C7-C8-C9 -180°	2.58
3	H11-O1-B2-O3 0°; O1-B2-O3-H12 0°; O1-B2-C4-C5 178°; C4-C5-C6-C7 18°; C6-C7-C8-C9 -179°	5.64

OB(O)/C=C/C=C\C=C/S

conformer	shape	energy above the lowest (kcal/mol)
1	H11-O1-B2-O3 -180°; O1-B2-O3-H12 0°; O1-B2-C4-C5 179°; C4-C5-C6-C7 180°; C6-C7-C8-C9 -177°	0.00
2	H11-O1-B2-O3 0°; O1-B2-O3-H12 0°; O1-B2-C4-C5 -180°; C4-C5-C6-C7 -180°; C6-C7-C8-C9 -176°	2.55
3	H11-O1-B2-O3 0°; O1-B2-O3-H12 179°; O1-B2-C4-C5 175°; C4-C5-C6-C7 -37°; C6-C7-C8-C9 171°	3.58

OB(O)/C=C/C=C\C=C\S

conformer	shape	energy above the lowest (kcal/mol)
1	H11-O1-B2-O3 180°; O1-B2-O3-H12 0°; O1-B2-C4-C5 180°; C4-C5-C6-C7 180°; C6-C7-C8-C9 180°	0.00
2	H11-O1-B2-O3 0°; O1-B2-O3-H12 180°; O1-B2-C4-C5 0°; C4-C5-C6-C7 180°; C6-C7-C8-C9 -180°	0.40
3	H11-O1-B2-O3 0°; O1-B2-O3-H12 179°; O1-B2-C4-C5 175°; C4-C5-C6-C7 180°; C6-C7-C8-C9 -180°	0.84

OB(O)/C=C/C=C/C=C/c1cccs1

conformer	shape	energy above the lowest (kcal/mol)
1	H15-O1-B2-O3 -180°; O1-B2-O3-H16 0°; O1-B2-C4-C5 -179°; C4-C5-C6-C7 -180°; C6-C7-C8-C9 -179°	0.00
2	H15-O1-B2-O3 0°; O1-B2-O3-H16 -179°; O1-B2-C4-C5 -178°; C4-C5-C6-C7 -180°; C6-C7-C8-C9 -180°	0.49
3	H15-O1-B2-O3 0°; O1-B2-O3-H16 -180°; O1-B2-C4-C5 0°; C4-C5-C6-C7 -180°; C6-C7-C8-C9 -180°	1.09

OB(O)/C=C/C=C\C=C\c1cccs1

conformer	shape	energy above the lowest (kcal/mol)
1	H15-O1-B2-O3 0°; O1-B2-O3-H16 180°; O1-B2-C4-C5 1°; C4-C5-C6-C7 -180°; C6-C7-C8-C9 180°	0.00
2	H15-O1-B2-O3 180°; O1-B2-O3-H16 0°; O1-B2-C4-C5 1°; C4-C5-C6-C7 -180°; C6-C7-C8-C9 179°	0.54
3	H15-O1-B2-O3 179°; O1-B2-O3-H16 0°; O1-B2-C4-C5 -1°; C4-C5-C6-C7 -180°; C6-C7-C8-C9 179°	1.80

OB(O)/C=C/C=C/C=C\c1ccncc1

conformer	shape	energy above the lowest (kcal/mol)
1	H16-O1-B2-O3 1°; O1-B2-O3-H17 -179°; O1-B2-C4-C5 1°; C4-C5-C6-C7 -180°; C6-C7-C8-C9 -176°	0.00
2	H16-O1-B2-O3 -179°; O1-B2-O3-H17 0°; O1-B2-C4-C5 3°; C4-C5-C6-C7 -179°; C6-C7-C8-C9 -176°	0.46
3	H16-O1-B2-O3 0°; O1-B2-O3-H17 0°; O1-B2-C4-C5 0°; C4-C5-C6-C7 -180°; C6-C7-C8-C9 -176°	2.38
4	H16-O1-B2-O3 0°; O1-B2-O3-H17 0°; O1-B2-C4-C5 180°; C4-C5-C6-C7 -20°; C6-C7-C8-C9 175°	5.45